Calculated geometry (gas phase, Å, at the energy minimum)

**CC[C@]12NCS[C@]1(C(C)=O)C[C@@H](N(C)C)[C@H]2CCO, C14H26N2O2S**

45
CC[C@]12NCS[C@]1(C(C)=O)C[C@@H](N(C)C)[C@H]2CCO
C 2.1045 1.0076 -2.5183
C 1.6710 1.4095 -1.1131
C 0.2579 0.8760 -0.7659
N -0.6544 1.3037 -1.8267
C -0.7487 2.7433 -1.7201
S -0.4607 3.2839 0.0799
C -0.2977 1.5248 0.5306
C -1.7715 1.2697 0.8780
C -2.2481 1.8294 2.2041
O -2.5746 0.7254 0.1431
C 0.6343 0.9826 1.6006
C 0.9786 -0.4654 1.1119
N 0.6620 -1.4693 2.1103
C -0.7189 -1.6441 2.5103
C 1.3479 -2.7304 1.9157
C 0.4500 -0.6084 -0.3808
C -0.6992 -1.5756 -0.6633
C -0.7850 -1.9148 -2.1402
O 0.3925 -2.6452 -2.4853
H 1.4606 1.4587 -3.2699
H 3.1284 1.3328 -2.6993
H 2.0651 -0.0728 -2.6593
H 2.3857 1.0168 -0.3909
H 1.7088 2.4932 -1.0139
H -1.5657 0.9169 -1.6099
H 0.0316 3.2392 -2.2923
H -1.7252 3.0924 -2.0417
H -2.5251 1.0007 2.8552
H -3.1443 2.4149 2.0160
H -1.5081 2.4492 2.7011
H 0.1945 0.9592 2.5949
H 1.5405 1.5827 1.6610
H 2.0654 -0.5182 1.0381
H -1.3343 -2.2071 1.8007
H -1.1887 -0.6762 2.6669
H -0.7380 -2.1744 3.4632
H 0.9854 -3.3159 1.0606
H 2.4116 -2.5447 1.7676
H 1.2297 -3.3396 2.8121
H 1.2836 -1.0019 -0.9615
H -0.5148 -2.5126 -0.1395
H -1.6610 -1.1960 -0.3307
H -0.8555 -1.0069 -2.7429
H -1.6731 -2.5260 -2.3211
H 0.4035 -2.7670 -3.4354

Rotational constants (GHz): 0.430, 0.348, 0.269

**CC[C@]12NCS[C@]1(C(C)=O)C[C@@H](N(C)C)[C@@H]2CCO, C14H26N2O2S**

45
CC[C@]12NCS[C@]1(C(C)=O)C[C@@H](N(C)C)[C@@H]2CCO
C 0.3958 1.7760 2.9369
C 0.6985 1.6159 1.4497
C 0.6625 0.1671 0.8944
N 1.2147 -0.7598 1.8808
C 2.6320 -0.4583 1.9733
S 3.2516 0.2051 0.3117
C 1.5697 0.0329 -0.3495
C 1.6407 -1.3792 -0.9656
C 2.2492 -1.4715 -2.3415
O 1.2788 -2.3855 -0.3867
C 0.8965 1.0010 -1.3071
C -0.6109 0.6352 -1.1005
N -1.0669 -0.1636 -2.2442
C -1.1860 0.6781 -3.4277
C -2.3535 -0.8116 -2.0328
C -0.6988 -0.1508 0.2520
C -1.9551 0.1291 1.0729
C -2.2258 -0.9214 2.1453
O -1.3729 -0.8595 3.2690
H 0.4832 2.8292 3.2030
H -0.6000 1.4348 3.2023
H 1.0941 1.2163 3.5556
H -0.0135 2.2190 0.8852
H 1.6820 2.0422 1.2475
H 1.1288 -1.6862 1.4714
H 3.1981 -1.3471 2.2337
H 2.8274 0.3320 2.6922
H 1.4387 -1.3772 -3.0653
H 2.7114 -2.4476 -2.4543
H 2.9782 -0.6855 -2.5240
H 1.1065 2.0313 -1.0301
H 1.2021 0.8614 -2.3385
H -1.2157 1.5544 -1.0208
H -0.2448 1.1708 -3.6570
H -1.9544 1.4557 -3.2976
H -1.4635 0.0621 -4.2812
H -3.1620 -0.0877 -1.8485
H -2.6058 -1.3757 -2.9290
H -2.3109 -1.5086 -1.2011
H -0.6916 -1.2141 0.0078
H -1.9226 1.1225 1.5228
H -2.8147 0.1264 0.3996
H -2.1879 -1.9158 1.6817
H -3.2336 -0.7848 2.5355
H -0.4495 -0.9072 2.9788

Rotational constants (GHz): 0.415, 0.376, 0.263

**CO/C=C/[C@H](C=O)c1ccc(OC)cc1, C12H14O3**

29
CO/C=C/[C@H](C=O)c1ccc(OC)cc1
C 2.5166 2.1910 -3.0488
O 1.7804 1.2113 -3.7569
C 0.6605 0.7685 -3.1419
C 0.1795 1.1418 -1.9543
C -1.0756 0.5383 -1.4018
C -2.1160 1.5867 -1.0559
O -1.9085 2.7742 -1.0209
C -0.8333 -0.2837 -0.1482
C -0.9679 -1.6734 -0.1551
C -0.7160 -2.4211 0.9823
C -0.3209 -1.7877 2.1614
O -0.0922 -2.6040 3.2234
C 0.3018 -1.9854 4.4328
C -0.1874 -0.4023 2.1897
C -0.4485 0.3348 1.0361
H 3.3725 2.4361 -3.6681
H 2.8549 1.7999 -2.0876
H 1.9113 3.0832 -2.8811
H 0.1600 0.0283 -3.7523
H 0.6712 1.8887 -1.3489
H -1.5303 -0.1212 -2.1476
H -3.1064 1.1774 -0.7851
H -1.2668 -2.1769 -1.0655
H -0.8166 -3.4969 0.9805
H 1.2439 -1.4480 4.3126
H 0.4322 -2.7881 5.1504
H -0.4652 -1.2972 4.7916
H 0.1120 0.1130 3.0890
H -0.3454 1.4125 1.0701

Rotational constants (GHz): 1.010, 0.276, 0.254

**CO/C=C\[C@H](C=O)c1ccc(OC)cc1, C12H14O3**

29
CO/C=C\[C@H](C=O)c1ccc(OC)cc1
C -0.7443 -4.4209 -0.0274
O -0.1480 -3.1552 0.1998
C -0.3967 -2.6427 1.4366
C 0.2466 -1.5673 1.8864
C 1.2885 -0.8577 1.0774
C 2.3439 -0.2034 1.9405
O 2.2858 -0.0939 3.1406
C 0.7014 0.2106 0.1704
C 0.5994 0.0040 -1.2068
C 0.0357 0.9626 -2.0308
C -0.4394 2.1579 -1.4894
O -0.9792 3.0359 -2.3764
C -1.4849 4.2466 -1.8495
C -0.3410 2.3836 -0.1194
C 0.2280 1.4071 0.6964
H -0.5202 -4.6932 -1.0530
H -1.8262 -4.3691 0.1041
H -0.3322 -5.1728 0.6470
H -1.1572 -3.1520 2.0171
H -0.0007 -1.1838 2.8645
H 1.8043 -1.5771 0.4349
H 3.1944 0.2200 1.3764
H 0.9532 -0.9263 -1.6312
H -0.0497 0.8070 -3.0967
H -0.6942 4.8339 -1.3794
H -2.2780 4.0602 -1.1235
H -1.8889 4.7947 -2.6938
H -0.6954 3.3013 0.3232
H 0.2951 1.5898 1.7619

Rotational constants (GHz): 0.879, 0.330, 0.263

**CP(C)(=O)/C=C/CC=O, C6H11O2P**

20
CP(C)(=O)/C=C/CC=O
C -1.9010 -0.6968 -1.9576
P -1.4703 -0.2634 -0.2638
C -1.8039 -1.7579 0.6828
O -2.1435 0.9461 0.2480
C 0.3171 -0.1156 -0.2731
C 0.8727 1.0119 0.1768
C 2.3472 1.2662 0.2316
C 2.8072 1.4811 1.6538
O 3.7271 0.8877 2.1573
H -1.6736 0.1479 -2.6046
H -1.3451 -1.5715 -2.2944
H -2.9686 -0.9050 -2.0096
H -1.5145 -1.5892 1.7180
H -2.8716 -1.9695 0.6434
H -1.2514 -2.6092 0.2865
H 0.9317 -0.9295 -0.6451
H 0.2098 1.7924 0.5396
H 2.5703 2.1889 -0.3145
H 2.9215 0.4517 -0.2045
H 2.2390 2.2337 2.2295

Rotational constants (GHz): 3.007, 0.560, 0.547

**C=C(C)[C@@H]1CC[C@H](S)CC1, C9H16S**

26
C=C(C)[C@@H]1CC[C@H](S)CC1
C 2.6118 -1.7757 -0.1359
C 1.4103 -1.3514 -0.5362
C 0.7562 -1.9117 -1.7667
C 0.6712 -0.2881 0.2361
C -0.6682 -0.7912 0.7840
C -1.3559 0.2827 1.6214
C -1.5547 1.5868 0.8500
S -2.8514 1.3063 -0.4102
C -0.2373 2.0612 0.2415
C 0.4430 0.9808 -0.5914
H 3.1511 -2.5371 -0.6833
H 3.0839 -1.3696 0.7489
H 0.5570 -1.1282 -2.4988
H -0.2013 -2.3766 -1.5295
H 1.3921 -2.6610 -2.2334
H 1.2977 -0.0166 1.0936
H -1.3175 -1.0783 -0.0462
H -0.5078 -1.6847 1.3891
H -2.3149 -0.0773 1.9961
H -0.7343 0.5084 2.4925
H -1.9416 2.3450 1.5293
H -2.9194 2.5730 -0.8345
H -0.4047 2.9574 -0.3578
H 0.4231 2.3477 1.0668
H -0.1849 0.7479 -1.4533
H 1.3965 1.3502 -0.9720

Rotational constants (GHz): 2.128, 0.658, 0.632